Bond dissociation enthalpies (computed, isolated molecules, 298.15 K, from a machine-learned potential, ±0.6 kcal/mol):

CC(C)(C)CNC(=O)NCS(C)(=O)=O:

| bond | radicals formed | bond dissociation enthalpy (kcal/mol) |
| --- | --- | --- |
| C-C | methyl radical, [CH3] + C[C](C)CNC(=O)NCS(C)(=O)=O | 88.3 |
| C-C | tert-butyl radical, C[C](C)C + [CH2]NC(=O)NCS(C)(=O)=O | 82.7 |
| C-N | [CH2]C(C)(C)C + CS(=O)(=O)CNC([NH])=O | 94.5 |
| C-N | CC(C)(C)C[NH] + CS(=O)(=O)CN[C]=O | 97.4 |
| C-N | CC(C)(C)CN[C]=O + CS(=O)(=O)C[NH] | 96.7 |
| C-N | CC(C)(C)CNC([NH])=O + [CH2]S(C)(=O)=O | 95.2 |
| C-S | [CH2]NC(=O)NCC(C)(C)C + C[S](=O)=O | 67.8 |
| C-S | CC(C)(C)CNC(=O)NC[S](=O)=O + methyl radical, [CH3] | 71.5 |
| C-H | [CH2]C(C)(C)CNC(=O)NCS(C)(=O)=O + hydrogen atom, [H] | 102.6 |
| C-H | CC(C)(C)[CH]NC(=O)NCS(C)(=O)=O + hydrogen atom, [H] | 95.2 |
| N-H | CC(C)(C)C[N]C(=O)NCS(C)(=O)=O + hydrogen atom, [H] | 103.8 |
| N-H | CC(C)(C)CNC(=O)[N]CS(C)(=O)=O + hydrogen atom, [H] | 104.9 |
| C-H | CC(C)(C)CNC(=O)N[CH]S(C)(=O)=O + hydrogen atom, [H] | 93.4 |
| C-H | [CH2]S(=O)(=O)CNC(=O)NCC(C)(C)C + hydrogen atom, [H] | 104.0 |

CC(C)(C)CNC(=O)NC[N+](=O)[O-]:

| bond | radicals formed | bond dissociation enthalpy (kcal/mol) |
| --- | --- | --- |
| C-C | methyl radical, [CH3] + C[C](C)CNC(=O)NC[N+](=O)[O-] | 88.2 |
| C-C | tert-butyl radical, C[C](C)C + [CH2]NC(=O)NC[N+](=O)[O-] | 83.0 |
| C-N | [CH2]C(C)(C)C + [NH]C(=O)NC[N+](=O)[O-] | 95.4 |
| C-N | CC(C)(C)C[NH] + O=[C]NC[N+](=O)[O-] | 98.6 |
| C-N | CC(C)(C)CN[C]=O + [NH]C[N+](=O)[O-] | 95.1 |
| C-N | CC(C)(C)CNC([NH])=O + [CH2][N+](=O)[O-] | 93.2 |
| C-H | [CH2]C(C)(C)CNC(=O)NC[N+](=O)[O-] + hydrogen atom, [H] | 102.7 |
| C-H | CC(C)(C)[CH]NC(=O)NC[N+](=O)[O-] + hydrogen atom, [H] | 95.5 |
| N-H | CC(C)(C)C[N]C(=O)NC[N+](=O)[O-] + hydrogen atom, [H] | 104.2 |
| N-H | CC(C)(C)CNC(=O)[N]C[N+](=O)[O-] + hydrogen atom, [H] | 106.9 |
| C-H | CC(C)(C)CNC(=O)N[CH][N+](=O)[O-] + hydrogen atom, [H] | 87.4 |
| C-N | [CH2]NC(=O)NCC(C)(C)C + O=[N+][O-] | 57.6 |

CC(C)CNC(=O)NCC(C)(C)C:

| bond | radicals formed | bond dissociation enthalpy (kcal/mol) |
| --- | --- | --- |
| C-C | methyl radical, [CH3] + C[CH]CNC(=O)NCC(C)(C)C | 89.5 |
| C-C | isopropyl radical, C[CH]C + [CH2]NC(=O)NCC(C)(C)C | 82.1 |
| C-N | [CH2]C(C)C + CC(C)(C)CNC([NH])=O | 90.6 |
| C-N | CC(C)C[NH] + CC(C)(C)CN[C]=O | 93.4 |
| C-N | CC(C)CN[C]=O + CC(C)(C)C[NH] | 93.4 |
| C-N | CC(C)CNC([NH])=O + [CH2]C(C)(C)C | 91.2 |
| C-C | [CH2]NC(=O)NCC(C)C + tert-butyl radical, C[C](C)C | 81.7 |
| C-C | C[C](C)CNC(=O)NCC(C)C + methyl radical, [CH3] | 88.2 |
| C-H | [CH2]C(C)CNC(=O)NCC(C)(C)C + hydrogen atom, [H] | 101.7 |
| C-H | C[C](C)CNC(=O)NCC(C)(C)C + hydrogen atom, [H] | 97.2 |
| C-H | CC(C)[CH]NC(=O)NCC(C)(C)C + hydrogen atom, [H] | 93.5 |
| N-H | CC(C)C[N]C(=O)NCC(C)(C)C + hydrogen atom, [H] | 101.1 |
| N-H | CC(C)CNC(=O)[N]CC(C)(C)C + hydrogen atom, [H] | 100.7 |
| C-H | CC(C)CNC(=O)N[CH]C(C)(C)C + hydrogen atom, [H] | 94.3 |
| C-H | [CH2]C(C)(C)CNC(=O)NCC(C)C + hydrogen atom, [H] | 102.0 |

CC(C)CNC(=O)NCC(N)=O:

| bond | radicals formed | bond dissociation enthalpy (kcal/mol) |
| --- | --- | --- |
| C-C | methyl radical, [CH3] + C[CH]CNC(=O)NCC(N)=O | 89.1 |
| C-C | isopropyl radical, C[CH]C + [CH2]NC(=O)NCC(N)=O | 82.6 |
| C-N | [CH2]C(C)C + [NH]C(=O)NCC(N)=O | 92.3 |
| C-N | CC(C)C[NH] + NC(=O)CN[C]=O | 95.7 |
| C-N | CC(C)CN[C]=O + [NH]CC(N)=O | 93.8 |
| C-N | CC(C)CNC([NH])=O + [CH2]C(N)=O | 89.0 |
| C-C | [CH2]NC(=O)NCC(C)C + N[C]=O | 83.6 |
| C-N | CC(C)CNC(=O)NC[C]=O + amino radical, [NH2] | 101.3 |
| C-H | [CH2]C(C)CNC(=O)NCC(N)=O + hydrogen atom, [H] | 101.9 |
| C-H | C[C](C)CNC(=O)NCC(N)=O + hydrogen atom, [H] | 97.6 |
| C-H | CC(C)[CH]NC(=O)NCC(N)=O + hydrogen atom, [H] | 94.6 |
| N-H | CC(C)C[N]C(=O)NCC(N)=O + hydrogen atom, [H] | 102.8 |
| N-H | CC(C)CNC(=O)[N]CC(N)=O + hydrogen atom, [H] | 102.1 |
| C-H | CC(C)CNC(=O)N[CH]C(N)=O + hydrogen atom, [H] | 84.3 |
| N-H | CC(C)CNC(=O)NCC([NH])=O + hydrogen atom, [H] | 114.4 |